Vibrations of C[Si](C)(C)[C@@H]1CCCCc2nnncc21, C11H19N3Si (calculated, gas phase, harmonic):

Frequencies (harmonic, cm-1): 39, 57, 87, 118, 138, 164, 165, 181, 190, 212, 218, 227, 238, 247, 284, 312, 327, 377, 424, 434, 522, 537, 616, 629, 643, 680, 690, 700, 703, 746, 768, 779, 808, 830, 833, 859, 867, 871, 881, 934, 954, 961, 977, 1013, 1055, 1080, 1120, 1134, 1148, 1184, 1216, 1244, 1254, 1289, 1290, 1291, 1298, 1301, 1305, 1367, 1377, 1385, 1399, 1407, 1422, 1458, 1460, 1461, 1471, 1472, 1477, 1486, 1490, 1496, 1501, 1571, 1588, 2981, 3013, 3023, 3026, 3026, 3026, 3029, 3051, 3068, 3070, 3081, 3103, 3108, 3109, 3111, 3111, 3112, 3122, 3165
Zero-point energy: 754 kJ/mol
Entropy at 298.15 K (vibrations below 60 cm^-1 counted as 60): 526.3 J/(mol K)
Rotational constants (GHz): 0.742, 0.476, 0.365